Computed isomers (gas phase, 298.15 K, machine-learned potential, ±0.2 kcal/mol):

C12H13F3O:

{"isomer": "CC[C@@H](O)/C=C/c1ccc(C(F)(F)F)cc1", "delta_h_relative_to_the_lowest_isomer_listed_kcal_per_mol": 0.0}
{"isomer": "CC[C@@H](O)/C=C\\c1ccc(C(F)(F)F)cc1", "delta_h_relative_to_the_lowest_isomer_listed_kcal_per_mol": 2.2}

C9H9NO3:

{"isomer": "C/C(O)=C\\c1ccc([N+](=O)[O-])cc1", "delta_h_relative_to_the_lowest_isomer_listed_kcal_per_mol": 1.5}
{"isomer": "C/C(O)=C/c1ccc([N+](=O)[O-])cc1", "delta_h_relative_to_the_lowest_isomer_listed_kcal_per_mol": 0.0}